Computed isomers (isolated molecules, 298.15 K, machine-learned potential, ±1 kJ/mol)

C6H9ClN2O3

{"isomer": "CC(=O)NCC(=O)O/N=C\\CCl", "relative_enthalpy_kj_per_mol": 2}
{"isomer": "CC(=O)NCC(=O)O/N=C/CCl", "relative_enthalpy_kj_per_mol": 0}

C9H7Cl2N3O

{"isomer": "CN/C=C\\c1c(Cl)cc2nnoc2c1Cl", "relative_enthalpy_kj_per_mol": 5}
{"isomer": "CN/C=C/c1c(Cl)cc2nnoc2c1Cl", "relative_enthalpy_kj_per_mol": 0}

C16H29BrO2

{"isomer": "CC[C@H]1CO[C@H](C(C)(C)[C@H](C=O)C(C)(C)C)[C@@H](Br)C1", "relative_enthalpy_kj_per_mol": 9}
{"isomer": "CC[C@H]1CO[C@H](C(C)(C)[C@H](C=O)C(C)(C)C)[C@H](Br)C1", "relative_enthalpy_kj_per_mol": 4}
{"isomer": "CC[C@H]1CO[C@H](C(C)(C)[C@@H](C=O)C(C)(C)C)[C@H](Br)C1", "relative_enthalpy_kj_per_mol": 1}
{"isomer": "CC[C@H]1CO[C@H](C(C)(C)[C@@H](C=O)C(C)(C)C)[C@@H](Br)C1", "relative_enthalpy_kj_per_mol": 0}

C11H20

{"isomer": "CC(C)[C@H]1CC[C@H](C2CC2)C1", "relative_enthalpy_kj_per_mol": 2}
{"isomer": "CC(C)[C@H]1CC[C@@H](C2CC2)C1", "relative_enthalpy_kj_per_mol": 0}